Molecules relaxed and distorted: calculated positions (pm); atoms in the order of the SMILES, hydrogens last

C/C=C/CN[N+](=O)[O-]

1137 zJ higher:
16
positions
C 144.7 -195.7 112.2
C 25.3 -129.2 27.4
C 20.1 -42.5 -38.8
C -103.0 9.7 -101.6
N -139.5 144.4 -38.2
N -47.4 247.4 -39.3
O -59.7 347.6 32.0
O 27.4 266.9 -144.5
H 116.2 -216.0 220.7
H 216.5 -145.3 116.4
H 176.6 -313.5 65.1
H -64.8 -197.3 36.0
H 117.7 23.8 -19.3
H -77.8 62.1 -183.2
H -178.1 -45.3 -105.1
H -177.0 132.1 61.6

Relaxed:
16
positions
C 142.1 -204.6 110.0
C 26.2 -145.0 37.0
C 28.5 -27.7 -26.1
C -89.9 28.7 -98.3
N -142.7 151.0 -37.8
N -60.5 262.4 -44.4
O -79.1 347.4 41.0
O 19.0 268.1 -136.4
H 117.5 -221.3 214.9
H 229.3 -139.8 104.9
H 168.6 -301.5 67.6
H -65.7 -203.0 35.4
H 119.1 32.0 -26.8
H -66.4 52.2 -201.7
H -172.7 -42.1 -97.4
H -173.5 143.4 58.1

CC(=O)C/C=C/[C@@H](O)C(C)(C)C

Relaxed:
30
positions
C 234.7 245.0 -379.6
C 121.9 223.9 -281.9
O 10.8 267.5 -301.7
C 156.2 144.8 -156.9
C 36.9 112.2 -73.3
C 2.9 -11.6 -37.4
C -120.0 -43.7 41.9
O -207.8 -124.2 -37.1
C -93.7 -119.1 173.1
C -26.0 -253.4 146.7
C -227.5 -142.9 242.8
C -5.0 -33.0 262.6
H 264.7 149.0 -421.5
H 202.6 311.2 -459.4
H 321.7 286.6 -328.9
H 209.7 54.2 -186.1
H 228.0 205.4 -100.5
H -25.2 195.6 -42.7
H 62.6 -96.0 -70.5
H -170.0 50.5 67.8
H -220.2 -79.2 -120.8
H -15.9 -308.6 240.3
H -84.6 -313.6 77.5
H 74.1 -240.5 105.4
H -292.8 -205.2 182.1
H -278.6 -48.3 261.9
H -211.4 -192.4 338.7
H -51.2 64.0 281.9
H 92.5 -15.6 217.2
H 10.5 -82.6 358.4

1364 zJ higher:
30
positions
C 241.0 249.8 -399.8
C 111.3 233.2 -262.8
O -9.2 252.7 -295.1
C 135.0 139.5 -156.1
C 40.6 111.9 -59.8
C 2.8 -12.4 -34.3
C -127.8 -35.7 47.4
O -213.5 -105.1 -43.4
C -88.9 -118.6 178.0
C -20.6 -257.6 160.4
C -219.0 -146.1 241.1
C 7.2 -29.3 254.8
H 273.6 153.4 -420.6
H 188.1 334.7 -454.3
H 334.0 303.7 -330.1
H 230.9 69.8 -185.8
H 227.6 185.3 -77.4
H -32.0 204.8 -38.2
H 47.1 -93.6 -58.3
H -173.0 51.9 69.1
H -223.4 -75.2 -121.5
H -17.5 -320.4 227.5
H -91.0 -306.9 87.4
H 75.8 -237.6 90.5
H -302.5 -198.3 175.5
H -275.9 -64.5 256.4
H -189.2 -196.1 339.9
H -48.2 86.6 286.9
H 96.3 -17.2 206.6
H 27.7 -84.1 362.6

C=CC[SiH2]OCS(C)(=O)=O

Relaxed:
22
positions
C 114.6 -72.2 218.6
C 76.4 55.5 220.4
C 105.7 153.7 111.3
Si -47.0 203.8 17.3
O -131.7 75.1 -43.8
C -121.2 25.9 -173.2
S 0.5 -105.6 -184.1
C -58.7 -224.9 -68.7
O -7.8 -159.0 -316.8
O 124.8 -53.5 -134.6
H 89.7 -139.0 299.8
H 172.5 -111.7 136.1
H 18.7 92.0 304.7
H 147.6 245.9 153.2
H 178.0 112.5 41.0
H -11.9 291.8 -96.3
H -141.6 270.8 108.2
H -87.2 99.8 -246.2
H -216.4 -16.2 -205.4
H -152.7 -265.5 -104.9
H 17.4 -302.5 -64.6
H -69.5 -176.8 28.1

1886 zJ higher:
22
positions
C 124.9 -59.0 215.6
C 75.3 68.8 206.6
C 102.4 151.6 125.6
Si -47.1 190.8 23.4
O -120.3 84.7 -40.0
C -137.4 22.1 -157.4
S -5.6 -102.2 -185.7
C -64.3 -234.7 -72.4
O 0.2 -157.1 -340.5
O 120.2 -64.5 -142.5
H 83.7 -143.7 316.0
H 175.0 -112.4 131.0
H 5.0 77.7 297.6
H 153.2 241.5 153.6
H 161.6 116.7 51.9
H -15.8 281.9 -105.7
H -125.6 275.1 121.3
H -84.9 113.5 -255.9
H -226.6 -18.3 -189.7
H -124.6 -260.0 -110.7
H 31.3 -299.8 -59.9
H -86.3 -178.1 26.4